## Conformers (computed, gas phase, atoms numbered as in the SMILES, hydrogens last, ±0.4 kJ/mol)

### Cc1ncoc1C(=O)COc1nc(C#N)nc(O)c1C(F)F

conformer: shape | ΔE (kJ/mol)
- 1: O5-C6-C7-O8 -179°; C6-C7-C9-O10 180°; C7-C9-O10-C11 -69°; C9-O10-C11-N12 -12°; N16-C17-O18-H29 0° | 0.00
- 2: O5-C6-C7-O8 -180°; C6-C7-C9-O10 178°; C7-C9-O10-C11 -69°; C9-O10-C11-N12 -8°; N16-C17-O18-H29 0° | 0.17
- 3: O5-C6-C7-O8 171°; C6-C7-C9-O10 -21°; C7-C9-O10-C11 -63°; C9-O10-C11-N12 -2°; N16-C17-O18-H29 0° | 9.54
- 4: O5-C6-C7-O8 180°; C6-C7-C9-O10 -178°; C7-C9-O10-C11 -180°; C9-O10-C11-N12 1°; N16-C17-O18-H29 0° | 11.12
- 5: O5-C6-C7-O8 0°; C6-C7-C9-O10 178°; C7-C9-O10-C11 -69°; C9-O10-C11-N12 -10°; N16-C17-O18-H29 0° | 12.20

### Cc1ncoc1C(=O)OCN(C)C

- 1: O5-C6-C7-O8 -179°; C6-C7-O9-C10 -177°; C7-O9-C10-N11 101°; O9-C10-N11-C12 62° | 0.00
- 2: O5-C6-C7-O8 178°; C6-C7-O9-C10 -178°; C7-O9-C10-N11 99°; O9-C10-N11-C12 61° | 0.04
- 3: O5-C6-C7-O8 -1°; C6-C7-O9-C10 175°; C7-O9-C10-N11 -101°; O9-C10-N11-C12 68° | 3.37
- 4: O5-C6-C7-O8 -180°; C6-C7-O9-C10 -180°; C7-O9-C10-N11 -180°; O9-C10-N11-C12 65° | 3.80
- 5: O5-C6-C7-O8 0°; C6-C7-O9-C10 180°; C7-O9-C10-N11 -180°; O9-C10-N11-C12 -65° | 5.02

### Cc1ncoc1/C(C#N)=C/[C@]1(O)CCCc2sc(O)nc21

- 1: O5-C6-C7-C8 -177°; C7-C10-C11-O12 -138°; C10-C11-O12-H27 81°; S17-C18-O19-H34 -178° | 0.00
- 2: O5-C6-C7-C8 179°; C7-C10-C11-O12 -171°; C10-C11-O12-H27 80°; S17-C18-O19-H34 -179° | 1.86
- 3: O5-C6-C7-C8 -178°; C7-C10-C11-O12 -166°; C10-C11-O12-H27 80°; S17-C18-O19-H34 -178° | 3.16
- 4: O5-C6-C7-C8 -176°; C7-C10-C11-O12 -29°; C10-C11-O12-H27 77°; S17-C18-O19-H34 179° | 6.62

### Cc1ncoc1/C(C#N)=C\[C@]1(O)CCCc2sc(O)nc21

- 1: O5-C6-C7-C8 118°; C7-C10-C11-O12 -157°; C10-C11-O12-H27 78°; S17-C18-O19-H34 180° | 0.00
- 2: O5-C6-C7-C8 -128°; C7-C10-C11-O12 -68°; C10-C11-O12-H27 65°; S17-C18-O19-H34 -167° | 3.45
- 3: O5-C6-C7-C8 -108°; C7-C10-C11-O12 -149°; C10-C11-O12-H27 86°; S17-C18-O19-H34 -178°; hydrogen bond O12-H···N20 2.27 Å | 5.41
- 4: O5-C6-C7-C8 -148°; C7-C10-C11-O12 -60°; C10-C11-O12-H27 63°; S17-C18-O19-H34 179° | 9.45

### Cc1ncoc1Sc1cnc(OC(F)(F)F)o1

- 1: O5-C6-S7-C8 -80°; C6-S7-C8-C9 108°; N10-C11-O12-C13 2°; C11-O12-C13-F14 180° | 0.00
- 2: O5-C6-S7-C8 88°; C6-S7-C8-C9 108°; N10-C11-O12-C13 0°; C11-O12-C13-F14 -61° | 2.13
- 3: O5-C6-S7-C8 85°; C6-S7-C8-C9 -104°; N10-C11-O12-C13 4°; C11-O12-C13-F14 -62° | 4.27
- 4: O5-C6-S7-C8 91°; C6-S7-C8-C9 -105°; N10-C11-O12-C13 152°; C11-O12-C13-F14 -49° | 6.07
- 5: O5-C6-S7-C8 -91°; C6-S7-C8-C9 111°; N10-C11-O12-C13 161°; C11-O12-C13-F14 -52° | 6.20

### Cc1ncsc1/C=C(/C#N)c1cccc2cnnc(C(C)C)c12

- 1: S5-C6-C7-C8 4°; C7-C8-C11-C12 -88°; N18-C19-C20-C21 -45° | 0.00
- 2: S5-C6-C7-C8 5°; C7-C8-C11-C12 -90°; N18-C19-C20-C21 -46° | 0.31
- 3: S5-C6-C7-C8 -5°; C7-C8-C11-C12 -78°; N18-C19-C20-C21 -68° | 2.84
- 4: S5-C6-C7-C8 5°; C7-C8-C11-C12 75°; N18-C19-C20-C21 67° | 2.87
- 5: S5-C6-C7-C8 -140°; C7-C8-C11-C12 56°; N18-C19-C20-C21 -56° | 11.18